**Vibrations of COC(=O)[C@@H]1CO[C@@H](C)C1, C7H12O3, calculated (isolated molecules, harmonic)**

Vibrational wavenumbers, cm⁻¹: 27, 33, 118, 156, 192, 209, 233, 267, 285, 356, 398, 481, 589, 651, 722, 766, 850, 860, 910, 922, 969, 1021, 1041, 1081, 1108, 1120, 1157, 1168, 1186, 1213, 1231, 1239, 1259, 1296, 1311, 1362, 1379, 1398, 1408, 1432, 1480, 1488, 1493, 1497, 1507, 1509, 1520, 1795, 2985, 2994, 3046, 3066, 3069, 3106, 3126, 3133, 3135, 3137, 3149, 3180
Zero-point energy: 495 kJ/mol
Entropy at 298.15 K (vibrations below 60 cm^-1 counted as 60): 418.8 J/(mol K)
Rotational constants (GHz): 3.562, 0.717, 0.651